**Isomers of C10H11ClO2, computed (isolated molecules, 298.15 K, ±0.6 kcal/mol)**

| isomer | relative enthalpy (kcal/mol) |
| --- | --- |
| CCOC(=O)Cc1ccc(Cl)cc1 | 1.3 |
| O=C[C@@H](Cl)CCOc1ccccc1 | 25.0 |
| CC(=O)OCCc1ccc(Cl)cc1 | 0.0 |
| O=C(Cc1ccccc1)OCCCl | 3.3 |